Distorted molecules: calculated forces (eV/Å, ±0.009) and positions (Å); atoms in the order of the SMILES, hydrogens last

C=CCC(=C)/C=C/Oc1ccccc1:

Energy above the relaxed shape: 2.651 eV

28
forces, positions
C -1.320 1.420 -0.293 2.258 1.778 0.259
C -0.446 -1.026 -0.932 2.228 1.496 -1.039
C 1.576 1.312 1.510 1.131 1.890 -2.038
C 0.751 -0.852 -4.757 0.535 0.757 -2.735
C -2.189 -1.880 1.432 0.868 0.634 -4.105
C 2.057 2.602 -1.688 -0.337 -0.228 -2.086
C -3.873 -6.466 0.815 -0.601 0.036 -0.846
O 1.175 1.462 -1.942 -1.471 -0.948 -0.183
C -1.961 -0.215 1.218 -1.382 -1.216 1.128
C 8.524 2.349 1.547 -2.621 -1.712 1.703
C -5.962 -2.080 -0.588 -2.445 -1.903 3.057
C 6.479 2.826 2.694 -1.394 -1.728 3.798
C -5.827 -3.292 0.301 -0.150 -1.088 3.234
C 1.088 1.556 -3.840 -0.207 -0.992 1.906
H 0.703 -0.697 -0.345 1.477 2.447 0.698
H 0.706 -0.439 0.610 3.072 1.521 0.877
H -0.089 0.542 0.515 2.952 0.808 -1.512
H -0.260 -0.534 -0.297 1.619 2.620 -2.702
H -0.587 0.258 0.524 0.391 2.483 -1.535
H -0.140 -0.187 0.195 1.500 1.351 -4.622
H 1.249 1.866 1.311 0.368 -0.232 -4.734
H -0.652 -1.243 -0.140 -0.664 -0.994 -2.719
H 1.592 3.599 2.673 -0.306 0.750 -0.247
H -4.206 -0.795 -2.565 -3.381 -1.843 1.107
H 0.574 0.088 0.267 -3.369 -2.288 3.521
H -0.675 -0.253 -0.700 -1.321 -1.861 4.890
H 2.692 0.543 1.836 0.705 -1.059 3.760
H -0.980 -0.463 0.637 0.687 -0.618 1.324

C=C/C=C\[C@H]1C[C@H]1Br:

Energy above the relaxed shape: 3.377 eV

17
forces, positions
C -2.694 -4.655 -4.612 -0.096 3.149 0.033
C -7.429 5.158 -0.771 0.213 1.751 -0.251
C 1.616 13.857 0.772 -0.954 0.811 -0.759
C 3.131 -14.889 -0.372 -0.848 -0.365 -0.688
C -3.943 2.414 2.218 0.511 -1.249 -0.377
C -2.836 -2.812 -4.273 0.848 -1.232 1.162
C -1.124 4.820 0.703 0.334 -2.549 0.405
Br 0.659 0.281 -0.278 -1.379 -3.313 0.829
H 1.919 -1.426 2.104 -1.003 3.646 -0.604
H 2.180 1.842 1.135 0.669 3.791 0.195
H 3.542 -1.807 1.253 1.065 1.362 0.068
H 0.220 0.522 0.121 -1.879 1.241 -1.123
H -0.267 -0.429 0.334 -1.618 -0.971 -1.141
H 0.455 -0.756 -0.149 1.259 -0.989 -1.101
H 3.049 0.036 1.190 1.827 -1.210 1.383
H -0.873 0.941 1.127 0.100 -0.820 1.748
H 2.396 -3.097 -0.498 1.066 -3.169 0.141

C=C(CO/C=C\C(F)F)OC(C)=O:

Energy above the relaxed shape: 2.271 eV

23
forces, positions
C -5.572 -0.889 2.517 3.017 -0.348 -1.145
C 13.469 1.493 -6.507 1.588 -0.456 -0.451
C -3.208 -2.897 0.885 0.935 -1.642 -0.643
O -1.312 -0.458 -0.238 -0.384 -1.255 -1.018
C 0.024 -0.155 -0.073 -1.282 -1.187 -0.005
C -0.064 0.086 0.006 -2.330 -0.367 -0.037
C -0.035 -0.012 -0.022 -2.546 0.619 -1.120
F 0.011 -0.001 0.003 -2.578 1.883 -0.591
F 0.021 0.004 0.011 -3.759 0.431 -1.711
O -2.529 1.972 2.248 1.304 0.688 0.065
C -0.588 0.948 1.099 0.906 0.568 1.361
C 0.048 -0.017 0.131 0.253 1.830 1.822
O -0.037 0.013 -0.292 1.070 -0.431 2.007
H -0.103 -0.089 -0.043 3.393 -1.171 -1.730
H -0.168 0.094 0.178 3.618 0.542 -1.042
H -0.325 -0.570 0.050 0.912 -2.168 0.311
H 0.364 0.441 0.067 1.313 -2.306 -1.416
H -0.010 0.009 -0.020 -1.106 -1.862 0.826
H 0.002 0.007 0.013 -3.054 -0.396 0.763
H -0.006 0.001 0.000 -1.781 0.597 -1.890
H 0.004 0.007 -0.011 0.908 2.677 1.632
H 0.001 0.031 0.002 0.028 1.753 2.879
H 0.011 -0.016 -0.004 -0.663 1.982 1.252

N=C(N)CCF:

Energy above the relaxed shape: 0.230 eV

13
forces, positions
N 0.940 1.135 -0.043 0.041 -1.779 -1.141
C -2.159 -2.150 0.958 0.440 -0.728 -0.487
N 1.609 -2.059 -2.833 1.509 -0.027 -0.855
C 0.423 1.311 -1.035 -0.232 -0.274 0.805
C 0.193 -0.913 1.629 -0.917 1.103 0.600
F -0.406 -0.212 -0.111 0.058 2.092 0.448
H -0.248 -0.055 0.217 -0.718 -2.231 -0.661
H 0.058 2.635 0.866 1.563 0.901 -0.638
H -0.353 0.173 1.188 1.847 -0.251 -1.811
H -0.115 -0.087 -0.028 0.509 -0.156 1.600
H -0.266 -0.223 0.156 -0.975 -0.997 1.090
H 0.054 0.176 -0.283 -1.592 1.099 -0.246
H 0.268 0.268 -0.680 -1.481 1.304 1.536

C=C[C@H](O/C=C\C#N)c1ccccc1:

Energy above the relaxed shape: 7.373 eV

25
forces, positions
C -12.027 -0.248 -4.700 2.667 0.936 1.731
C 11.583 2.520 0.874 1.830 1.120 0.561
C -2.544 -5.170 -0.945 0.499 1.214 0.290
O 7.456 0.818 -0.541 -0.200 0.751 1.507
C -12.078 -1.682 4.277 -1.380 0.619 1.352
C 8.973 -0.458 0.792 -2.322 0.274 2.414
C 2.818 -3.750 8.292 -1.478 -0.166 3.611
N -5.016 4.319 -9.755 -0.873 -0.661 4.744
C 0.740 2.274 7.462 0.259 0.029 -1.008
C -2.748 0.399 -5.743 -0.270 0.571 -2.055
C 2.238 -2.237 0.641 -0.672 -0.324 -3.087
C -2.173 2.095 -1.770 -0.304 -1.720 -2.933
C -1.033 1.392 -2.610 0.124 -2.165 -1.670
C 1.633 1.780 1.499 0.336 -1.321 -0.656
H 8.125 0.642 -0.044 3.592 1.017 1.747
H -0.326 -0.644 2.361 2.031 0.659 2.494
H -2.994 -1.402 2.028 2.653 1.567 -0.340
H -0.652 1.824 -0.898 0.088 2.133 0.057
H 0.000 0.950 -3.107 -2.031 0.939 0.622
H -2.748 -0.146 -0.473 -3.326 0.169 2.483
H 0.514 -0.001 1.001 -0.511 1.601 -2.328
H -0.416 0.030 -0.321 -0.999 0.055 -4.031
H 0.753 0.741 1.903 -0.579 -2.383 -3.835
H 0.572 -4.114 0.765 0.177 -3.152 -1.595
H -0.647 0.067 -0.987 0.755 -1.591 0.343

CSC[C@H]([SiH3])Cl:

Energy above the relaxed shape: 0.623 eV

15
forces, positions
C 3.976 -0.070 0.505 -0.593 1.138 1.847
S -0.352 -1.084 0.044 -0.302 1.787 0.177
C 4.417 1.079 -0.453 -1.000 0.335 -0.760
C -1.656 0.407 0.771 -0.172 -0.951 -0.573
Si 0.133 -1.824 -0.707 1.671 -0.712 -0.877
Cl 0.507 0.363 0.441 -0.928 -2.177 -1.721
H -1.664 -0.426 0.315 -1.578 0.846 2.001
H -0.654 -0.109 -0.241 -0.254 1.931 2.534
H -1.423 0.954 -0.686 0.165 0.305 2.116
H -0.157 -0.075 -0.683 -0.957 0.695 -1.767
H -3.852 -0.568 1.036 -1.935 0.236 -0.434
H 0.756 -0.039 -1.053 -0.461 -1.300 0.460
H 0.124 0.407 0.117 2.345 -0.229 0.321
H 0.032 -0.221 0.650 1.840 0.083 -2.148
H -0.188 1.204 -0.054 2.162 -2.176 -1.054

COCC[C@](N)(C#N)C(C)=O:

Energy above the relaxed shape: 2.228 eV

23
forces, positions
C -2.102 -1.035 2.528 1.389 0.645 3.057
O 1.322 0.783 0.704 0.433 0.617 1.980
C 3.661 -4.075 2.178 0.977 1.295 0.841
C -5.570 4.715 -5.070 0.143 1.119 -0.243
C -1.871 -0.747 0.034 -0.275 -0.215 -0.697
N -0.547 -1.073 -2.720 -1.295 -0.739 0.260
C 3.210 -3.714 -0.188 0.900 -1.042 -0.823
N -2.654 2.652 0.122 1.784 -1.845 -0.894
C 0.323 -6.596 6.107 -0.989 -0.135 -2.195
C -2.904 2.464 0.156 -1.685 -1.450 -2.511
O 0.148 5.920 -4.468 -0.905 0.818 -2.785
H -0.083 -0.495 -0.640 1.648 1.669 3.406
H -0.286 0.289 -0.232 2.285 0.037 2.871
H 1.417 0.988 -2.195 0.806 0.160 3.997
H -0.542 0.363 0.574 1.954 0.785 0.565
H 0.353 3.044 0.776 1.234 2.257 1.034
H 2.775 -1.987 -0.953 -0.938 1.788 0.017
H -0.587 -0.746 2.168 0.547 1.648 -1.227
H 0.253 0.663 -0.119 -1.467 -1.747 0.153
H 0.792 0.394 2.063 -0.966 -0.598 1.160
H 1.652 -2.008 0.725 -1.109 -2.271 -2.321
H 1.452 0.221 -0.581 -2.664 -1.527 -1.926
H -0.214 -0.017 -0.968 -1.959 -1.444 -3.537

COC(=O)[C@H](Cl)CC=O:

Energy above the relaxed shape: 0.216 eV

16
forces, positions
C -0.517 0.120 -0.659 0.030 0.123 -2.831
O -0.173 -0.324 0.813 0.693 0.279 -1.584
C 2.564 1.589 -0.899 0.083 -0.347 -0.540
O -2.373 -1.411 -0.165 -0.914 -0.952 -0.619
C -0.130 0.874 0.929 0.898 -0.186 0.713
Cl 0.054 0.115 -0.050 2.140 -1.460 0.744
C 0.990 0.110 -0.434 -0.010 -0.319 1.944
C -0.784 -2.095 3.164 -1.007 0.796 1.992
O 0.053 2.416 -2.487 -1.093 1.676 1.228
H 0.335 0.372 0.046 -0.068 -0.939 -3.103
H -0.518 -0.517 0.446 0.639 0.697 -3.558
H 0.578 0.049 -0.015 -1.004 0.509 -2.776
H -0.045 -0.769 -0.129 1.377 0.814 0.716
H -0.266 -0.014 -0.265 0.600 -0.306 2.862
H -0.280 -0.288 0.165 -0.520 -1.268 1.885
H 0.512 -0.225 -0.462 -1.719 0.772 2.875